## Calculated bond dissociation enthalpies (gas phase, 298.15 K, some bonds left out, ±3 kJ/mol)

### O=C(NCCC1CCCO1)Nc1ccnnc1

bond	radicals formed	bond dissociation enthalpy (kJ/mol)
C-N	O=[C]Nc1ccnnc1 + [NH]CCC1CCCO1	412.4
C-N	[NH]C(=O)Nc1ccnnc1 + [CH2]CC1CCCO1	398.3
C-C	[CH2]NC(=O)Nc1ccnnc1 + [CH2]C1CCCO1	372.0
C-C	[CH2]CNC(=O)Nc1ccnnc1 + [CH]1CCCO1	375.3
C-N	O=[C]NCCC1CCCO1 + [NH]c1ccnnc1	360.9
C-N	[NH]C(=O)NCCC1CCCO1 + [c]1ccnnc1	446.2
N-H	O=C([N]CCC1CCCO1)Nc1ccnnc1 + [H]	439.0
C-H	O=C(N[CH]CC1CCCO1)Nc1ccnnc1 + [H]	387.0
C-H	O=C(NC[CH]C1CCCO1)Nc1ccnnc1 + [H]	425.7
C-H	O=C(NCC[C]1CCCO1)Nc1ccnnc1 + [H]	392.4
C-H	O=C(NCCC1[CH]CCO1)Nc1ccnnc1 + [H]	412.1
C-H	O=C(NCCC1C[CH]CO1)Nc1ccnnc1 + [H]	410.5
C-H	O=C(NCCC1CC[CH]O1)Nc1ccnnc1 + [H]	394.5
N-H	O=C([N]c1ccnnc1)NCCC1CCCO1 + [H]	406.7
C-H	O=C(NCCC1CCCO1)Nc1[c]cnnc1 + [H]	474.9
C-H	O=C(NCCC1CCCO1)Nc1c[c]nnc1 + [H]	455.1
C-H	O=C(NCCC1CCCO1)Nc1[c]nncc1 + [H]	446.5

### O=C(NCCCc1ccccc1)c1nc(SC=NO)oc1Br

bond	radicals formed	bond dissociation enthalpy (kJ/mol)
C-N	O=[C]c1nc(SC=NO)oc1Br + [NH]CCCc1ccccc1	435.2
C-N	[NH]C(=O)c1nc(SC=NO)oc1Br + [CH2]CCc1ccccc1	434.9
C-C	[CH2]NC(=O)c1nc(SC=NO)oc1Br + [CH2]Cc1ccccc1	362.5
C-C	[CH2]CNC(=O)c1nc(SC=NO)oc1Br + [CH2]c1ccccc1	342.1
C-C	[CH2]CCNC(=O)c1nc(SC=NO)oc1Br + [c]1ccccc1	444.5
C-C	O=[C]NCCCc1ccccc1 + ON=CSc1n[c]c(Br)o1	476.8
C-S	O=C(NCCCc1ccccc1)c1n[c]oc1Br + ON=C[S]	374.1
C-S	O=C(NCCCc1ccccc1)c1nc([S])oc1Br + [CH]=NO	310.0
N-O	[N]=CSc1nc(C(=O)NCCCc2ccccc2)c(Br)o1 + [OH]	267.9
C-Br	O=C(NCCCc1ccccc1)c1[c]oc(SC=NO)n1 + [Br]	367.6
N-H	O=C([N]CCCc1ccccc1)c1nc(SC=NO)oc1Br + [H]	461.9
C-H	O=C(N[CH]CCc1ccccc1)c1nc(SC=NO)oc1Br + [H]	384.2
C-H	O=C(NC[CH]Cc1ccccc1)c1nc(SC=NO)oc1Br + [H]	414.5
C-H	O=C(NCC[CH]c1ccccc1)c1nc(SC=NO)oc1Br + [H]	370.8
C-H	O=C(NCCCc1[c]cccc1)c1nc(SC=NO)oc1Br + [H]	474.3
C-H	O=C(NCCCc1c[c]ccc1)c1nc(SC=NO)oc1Br + [H]	471.6
C-H	O=C(NCCCc1cc[c]cc1)c1nc(SC=NO)oc1Br + [H]	473.7
C-H	O=C(NCCCc1ccccc1)c1nc(S[C]=NO)oc1Br + [H]	447.8
O-H	[O]N=CSc1nc(C(=O)NCCCc2ccccc2)c(Br)o1 + [H]	366.1

### O=C(NCCc1cccc2ccc3c(c12)NCCC3)c1nnon1

bond	radicals formed	bond dissociation enthalpy (kJ/mol)
C-N	O=[C]c1nnon1 + [NH]CCc1cccc2ccc3c(c12)NCCC3	441.0
C-N	[NH]C(=O)c1nnon1 + [CH2]Cc1cccc2ccc3c(c12)NCCC3	431.0
C-C	[CH2]NC(=O)c1nnon1 + [CH2]c1cccc2ccc3c(c12)NCCC3	298.4
C-C	[CH2]CNC(=O)c1nnon1 + [c]1cccc2ccc3c(c12)NCCC3	417.8
C-C	O=[C]NCCc1cccc2ccc3c(c12)NCCC3 + [c]1nnon1	464.4
N-H	O=C([N]CCc1cccc2ccc3c(c12)NCCC3)c1nnon1 + [H]	464.6
C-H	O=C(N[CH]Cc1cccc2ccc3c(c12)NCCC3)c1nnon1 + [H]	388.3
C-H	O=C(NC[CH]c1cccc2ccc3c(c12)NCCC3)c1nnon1 + [H]	371.5
C-H	O=C(NCCc1[c]ccc2ccc3c(c12)NCCC3)c1nnon1 + [H]	467.8
C-H	O=C(NCCc1c[c]cc2ccc3c(c12)NCCC3)c1nnon1 + [H]	473.5
C-H	O=C(NCCc1cc[c]c2ccc3c(c12)NCCC3)c1nnon1 + [H]	474.4
C-H	O=C(NCCc1cccc2[c]cc3c(c12)NCCC3)c1nnon1 + [H]	476.3
C-H	O=C(NCCc1cccc2c[c]c3c(c12)NCCC3)c1nnon1 + [H]	472.5
N-H	O=C(NCCc1cccc2ccc3c(c12)[N]CCC3)c1nnon1 + [H]	334.1
C-H	O=C(NCCc1cccc2ccc3c(c12)N[CH]CC3)c1nnon1 + [H]	378.5
C-H	O=C(NCCc1cccc2ccc3c(c12)NC[CH]C3)c1nnon1 + [H]	420.6
C-H	O=C(NCCc1cccc2ccc3c(c12)NCC[CH]3)c1nnon1 + [H]	351.8

### O=C(NCO)C1CCCC1

bond	radicals formed	bond dissociation enthalpy (kJ/mol)
C-N	O=[C]C1CCCC1 + [NH]CO	408.9
C-N	[NH]C(=O)C1CCCC1 + [CH2]O	410.5
C-O	[CH2]NC(=O)C1CCCC1 + [OH]	388.9
C-C	O=[C]NCO + [CH]1CCCC1	360.4
N-H	O=C([N]CO)C1CCCC1 + [H]	454.4
C-H	O=C(N[CH]O)C1CCCC1 + [H]	388.5
O-H	[O]CNC(=O)C1CCCC1 + [H]	450.2
C-H	O=C(NCO)[C]1CCCC1 + [H]	372.0
C-H	O=C(NCO)C1[CH]CCC1 + [H]	405.1
C-H	O=C(NCO)C1C[CH]CC1 + [H]	406.5

### O=C(NCO)c1nnns1

bond	radicals formed	bond dissociation enthalpy (kJ/mol)
C-N	O=[C]c1nnns1 + [NH]CO	437.3
C-O	[CH2]NC(=O)c1nnns1 + [OH]	378.7
C-C	O=[C]NCO + [c]1nnns1	441.3
N-H	O=C([N]CO)c1nnns1 + [H]	475.6
C-H	O=C(N[CH]O)c1nnns1 + [H]	393.6
O-H	[O]CNC(=O)c1nnns1 + [H]	450.7

### O=C(NCOC(=O)n1cnnc1CCO)Nc1ccn[nH]1

bond	radicals formed	bond dissociation enthalpy (kJ/mol)
C-N	O=[C]Nc1ccn[nH]1 + [NH]COC(=O)n1cnnc1CCO	412.4
C-N	[NH]C(=O)Nc1ccn[nH]1 + [CH2]OC(=O)n1cnnc1CCO	391.6
C-O	[CH2]NC(=O)Nc1ccn[nH]1 + [O]C(=O)n1cnnc1CCO	377.0
C-O	[O]CNC(=O)Nc1ccn[nH]1 + O=[C]n1cnnc1CCO	429.2
C-N	O=[C]OCNC(=O)Nc1ccn[nH]1 + OCCC1=NN=C[N]1	385.9
C-C	O=C(NCOC(=O)n1[c]nnc1)Nc1ccn[nH]1 + [CH2]CO	482.1
C-C	[CH2]c1nncn1C(=O)OCNC(=O)Nc1ccn[nH]1 + [CH2]O	327.2
C-N	O=[C]NCOC(=O)n1cnnc1CCO + [NH]c1ccn[nH]1	340.3
C-N	[NH]C(=O)NCOC(=O)n1cnnc1CCO + [c]1ccn[nH]1	475.9
N-H	O=C([N]COC(=O)n1cnnc1CCO)Nc1ccn[nH]1 + [H]	446.7
C-H	O=C(N[CH]OC(=O)n1cnnc1CCO)Nc1ccn[nH]1 + [H]	415.7
C-H	O=C(NCOC(=O)n1[c]nnc1CCO)Nc1ccn[nH]1 + [H]	498.1
C-H	O=C(NCOC(=O)n1cnnc1[CH]CO)Nc1ccn[nH]1 + [H]	380.7
C-H	O=C(NCOC(=O)n1cnnc1C[CH]O)Nc1ccn[nH]1 + [H]	402.7
O-H	[O]CCc1nncn1C(=O)OCNC(=O)Nc1ccn[nH]1 + [H]	441.3
N-H	O=C([N]c1ccn[nH]1)NCOC(=O)n1cnnc1CCO + [H]	349.5
C-H	O=C(NCOC(=O)n1cnnc1CCO)Nc1[c]cn[nH]1 + [H]	502.6
C-H	O=C(NCOC(=O)n1cnnc1CCO)Nc1c[c]n[nH]1 + [H]	490.6
N-H	O=C(NCOC(=O)n1cnnc1CCO)NC1=CC=N[N]1 + [H]	415.3

### O=C(NCc1cc[nH]c1)C1CCCCCC1

bond	radicals formed	bond dissociation enthalpy (kJ/mol)
C-N	O=[C]C1CCCCCC1 + [NH]Cc1cc[nH]c1	406.4
C-N	[NH]C(=O)C1CCCCCC1 + [CH2]c1cc[nH]c1	354.2
C-C	[CH2]NC(=O)C1CCCCCC1 + [c]1cc[nH]c1	429.8
C-C	O=[C]NCc1cc[nH]c1 + [CH]1CCCCCC1	350.1
N-H	O=C([N]Cc1cc[nH]c1)C1CCCCCC1 + [H]	442.6
C-H	O=C(N[CH]c1cc[nH]c1)C1CCCCCC1 + [H]	353.7
C-H	O=C(NCc1[c]c[nH]c1)C1CCCCCC1 + [H]	498.2
C-H	O=C(NCc1c[c][nH]c1)C1CCCCCC1 + [H]	500.5
N-H	O=C(NCC1=C[N]C=C1)C1CCCCCC1 + [H]	394.8
C-H	O=C(NCc1[c][nH]cc1)C1CCCCCC1 + [H]	498.8
C-H	O=C(NCc1cc[nH]c1)[C]1CCCCCC1 + [H]	374.4
C-H	O=C(NCc1cc[nH]c1)C1[CH]CCCCC1 + [H]	404.6
C-H	O=C(NCc1cc[nH]c1)C1C[CH]CCCC1 + [H]	399.8
C-H	O=C(NCc1cc[nH]c1)C1CC[CH]CCC1 + [H]	401.1

### O=C(NCc1ccncc1)c1nn[nH]n1

bond	radicals formed	bond dissociation enthalpy (kJ/mol)
C-N	O=[C]c1nn[nH]n1 + [NH]Cc1ccncc1	425.8
C-N	[NH]C(=O)c1nn[nH]n1 + [CH2]c1ccncc1	370.2
C-C	[CH2]NC(=O)c1nn[nH]n1 + [c]1ccncc1	395.9
C-C	O=[C]NCc1ccncc1 + [c]1nn[nH]n1	459.3
N-H	O=C([N]Cc1ccncc1)c1nn[nH]n1 + [H]	470.5
C-H	O=C(N[CH]c1ccncc1)c1nn[nH]n1 + [H]	341.8
C-H	O=C(NCc1[c]cncc1)c1nn[nH]n1 + [H]	477.5
C-H	O=C(NCc1c[c]ncc1)c1nn[nH]n1 + [H]	448.4
N-H	O=C(NCc1ccncc1)C1=N[N]N=N1 + [H]	476.7